# Isomers, calculated (gas phase, 298.15 K)

## C13H23ClF4N4O (±1.4 kJ/mol)

isomer: enthalpy above the lowest of these (kJ/mol)
C=C[C@@H]1C[C@@H](C)C[C@](N)(NN)N(C(F)F)[C@@]1(OCC)C(F)(F)Cl: 0
C=C[C@@H]1C[C@@H](C)C[C@@](N)(NN)N(C(F)F)[C@@]1(OCC)C(F)(F)Cl: 13
C=C[C@@H]1C[C@@H](C)C[C@](N)(NN)N(C(F)F)[C@]1(OCC)C(F)(F)Cl: 36
C=C[C@@H]1C[C@@H](C)C[C@@](N)(NN)N(C(F)F)[C@]1(OCC)C(F)(F)Cl: 28

## C4H6N4O (±0.8 kJ/mol)

Nc1c[nH]c(/C=N\O)n1: 0
Nc1c[nH]c(/C=N/O)n1: 6

## C5H11NOS (±1.5 kJ/mol)

C=CC[C@@H](N)[S@@](C)=O: 62
C/N=C(\CS)CCO: 0
ON[C@@H]1CCCCS1: 78
COC(=S)CN(C)C: 40
CO[C@@H]1CCNCS1: 5

## C10H9NOS (±2 kJ/mol)

COc1ccc2ccc(S)cc2n1: 15
OCc1ccc2ccc(S)cc2n1: 10
COc1ccc2ccc(S)nc2c1: 37
CC(=O)c1ccc2c(S)c[nH]c2c1: 0

## C9H14FNO (±0.9 kJ/mol)

C=C[C@@H](CF)C[C@@H](C=C)C(N)=O: 0
C=C[C@@H](CF)C[C@H](C=C)C(N)=O: 2

## C9H16 (±1.7 kJ/mol)

CCC/C=C/CC1CC1: 15
C#CC[C@@H](C)CC(C)C: 27
C#CCCCCCCC: 42
C=CCCCCC1CC1: 24
C=CCCCCCC=C: 0